## Conformers (calculated, gas phase, atoms numbered as in the SMILES, hydrogens last, machine-learned potential, ±0.004 eV)

### CC(=O)CC(=O)OC(=O)Cc1ccc(C)cc1

conformer: shape, energy above the lowest (eV)
- 1: C1-C2-C4-C5 163°; C2-C4-C5-O6 134°; C4-C5-O7-C8 -17°; C5-O7-C8-O9 -28°; O7-C8-C10-C11 -172°, 0.000
- 2: C1-C2-C4-C5 -65°; C2-C4-C5-O6 -2°; C4-C5-O7-C8 150°; C5-O7-C8-O9 143°; O7-C8-C10-C11 -32°, 0.008
- 3: C1-C2-C4-C5 67°; C2-C4-C5-O6 1°; C4-C5-O7-C8 -152°; C5-O7-C8-O9 -142°; O7-C8-C10-C11 34°, 0.008
- 4: C1-C2-C4-C5 90°; C2-C4-C5-O6 155°; C4-C5-O7-C8 -158°; C5-O7-C8-O9 -139°; O7-C8-C10-C11 38°, 0.061
- 5: C1-C2-C4-C5 75°; C2-C4-C5-O6 -14°; C4-C5-O7-C8 43°; C5-O7-C8-O9 20°; O7-C8-C10-C11 76°, 0.063

### CC(=O)CC(=O)OC(=O)Cc1ccc(Cl)cc1

- 1: C1-C2-C4-C5 84°; C2-C4-C5-O6 98°; C4-C5-O7-C8 170°; C5-O7-C8-O9 135°; O7-C8-C10-C11 -47°, 0.000
- 2: C1-C2-C4-C5 -164°; C2-C4-C5-O6 -135°; C4-C5-O7-C8 18°; C5-O7-C8-O9 28°; O7-C8-C10-C11 172°, 0.009
- 3: C1-C2-C4-C5 163°; C2-C4-C5-O6 134°; C4-C5-O7-C8 -17°; C5-O7-C8-O9 -29°; O7-C8-C10-C11 -167°, 0.010
- 4: C1-C2-C4-C5 158°; C2-C4-C5-O6 -125°; C4-C5-O7-C8 23°; C5-O7-C8-O9 29°; O7-C8-C10-C11 176°, 0.018
- 5: C1-C2-C4-C5 -158°; C2-C4-C5-O6 -132°; C4-C5-O7-C8 22°; C5-O7-C8-O9 15°; O7-C8-C10-C11 129°, 0.037

### CC(=O)CC(=O)OC(=O)Cc1ccccc1

- 1: C1-C2-C4-C5 -161°; C2-C4-C5-O6 -135°; C4-C5-O7-C8 18°; C5-O7-C8-O9 26°; O7-C8-C10-C11 167°, 0.000
- 2: C1-C2-C4-C5 165°; C2-C4-C5-O6 -125°; C4-C5-O7-C8 19°; C5-O7-C8-O9 30°; O7-C8-C10-C11 175°, 0.011
- 3: C1-C2-C4-C5 72°; C2-C4-C5-O6 2°; C4-C5-O7-C8 -154°; C5-O7-C8-O9 -141°; O7-C8-C10-C11 37°, 0.020
- 4: C1-C2-C4-C5 165°; C2-C4-C5-O6 123°; C4-C5-O7-C8 -12°; C5-O7-C8-O9 -9°; O7-C8-C10-C11 72°, 0.022

### CC(=O)CCC(=O)OC(=O)C[C@@H]1CO1

- 1: C1-C2-C4-C5 172°; C2-C4-C5-C6 -65°; C4-C5-C6-O7 -25°; C5-C6-O8-C9 34°; C6-O8-C9-O10 13°, 0.000
- 2: C1-C2-C4-C5 168°; C2-C4-C5-C6 -65°; C4-C5-C6-O7 -21°; C5-C6-O8-C9 32°; C6-O8-C9-O10 13°, 0.003
- 3: C1-C2-C4-C5 167°; C2-C4-C5-C6 -68°; C4-C5-C6-O7 -11°; C5-C6-O8-C9 171°; C6-O8-C9-O10 146°, 0.021
- 4: C1-C2-C4-C5 -172°; C2-C4-C5-C6 64°; C4-C5-C6-O7 25°; C5-C6-O8-C9 -40°; C6-O8-C9-O10 -11°, 0.021
- 5: C1-C2-C4-C5 -179°; C2-C4-C5-C6 -178°; C4-C5-C6-O7 84°; C5-C6-O8-C9 173°; C6-O8-C9-O10 129°, 0.043

### CC(=O)CCC(=O)OC(=O)CCC#N

- 1: C1-C2-C4-C5 178°; C2-C4-C5-C6 60°; C4-C5-C6-O7 34°; C5-C6-O8-C9 170°; C6-O8-C9-O10 127°, 0.000
- 2: C1-C2-C4-C5 -180°; C2-C4-C5-C6 -63°; C4-C5-C6-O7 -44°; C5-C6-O8-C9 33°; C6-O8-C9-O10 31°, 0.040
- 3: C1-C2-C4-C5 178°; C2-C4-C5-C6 60°; C4-C5-C6-O7 31°; C5-C6-O8-C9 171°; C6-O8-C9-O10 123°, 0.086
- 4: C1-C2-C4-C5 -178°; C2-C4-C5-C6 -179°; C4-C5-C6-O7 0°; C5-C6-O8-C9 151°; C6-O8-C9-O10 -28°, 0.094
- 5: C1-C2-C4-C5 -177°; C2-C4-C5-C6 -179°; C4-C5-C6-O7 -1°; C5-C6-O8-C9 175°; C6-O8-C9-O10 122°, 0.124

### CC(=O)CCC(=O)OC(=O)CCCO

- 1: C1-C2-C4-C5 -177°; C2-C4-C5-C6 61°; C4-C5-C6-O7 32°; C5-C6-O8-C9 164°; C6-O8-C9-O10 143°, 0.000
- 2: C1-C2-C4-C5 -179°; C2-C4-C5-C6 63°; C4-C5-C6-O7 45°; C5-C6-O8-C9 146°; C6-O8-C9-O10 -6°; hydrogen bond O14-H···O10 2.25 Å, 0.009
- 3: C1-C2-C4-C5 -179°; C2-C4-C5-C6 -179°; C4-C5-C6-O7 0°; C5-C6-O8-C9 169°; C6-O8-C9-O10 145°, 0.031
- 4: C1-C2-C4-C5 -178°; C2-C4-C5-C6 -56°; C4-C5-C6-O7 154°; C5-C6-O8-C9 162°; C6-O8-C9-O10 153°, 0.042
- 5: C1-C2-C4-C5 -179°; C2-C4-C5-C6 -173°; C4-C5-C6-O7 56°; C5-C6-O8-C9 59°; C6-O8-C9-O10 8°, 0.077